Conformers (calculated, isolated molecules, atoms numbered as in the SMILES, hydrogens last, from a machine-learned potential, ±0.1 kcal/mol)

COC[C@@H](C)[C@@H]1C[C@H]2C[C@H]2[C@@H](NNCn2cnnn2)[C@@H](NCN)N1

conformer	shape	relative energy (kcal/mol)
1	C1-O2-C3-C4 80°; O2-C3-C4-C5 -77°; C3-C4-C6-C7 57°; C10-C11-N12-N13 -159°; C11-N12-N13-C14 -153°; hydrogen bond N13-H···N21 1.95 Å; hydrogen bond N23-H···O2 2.25 Å	0.00
2	C1-O2-C3-C4 -179°; O2-C3-C4-C5 -62°; C3-C4-C6-C7 -174°; C10-C11-N12-N13 -152°; C11-N12-N13-C14 55°; hydrogen bond N13-H···N21 2.27 Å	0.16
3	C1-O2-C3-C4 81°; O2-C3-C4-C5 63°; C3-C4-C6-C7 -169°; C10-C11-N12-N13 -59°; C11-N12-N13-C14 -85°	0.58
4	C1-O2-C3-C4 -178°; O2-C3-C4-C5 65°; C3-C4-C6-C7 75°; C10-C11-N12-N13 -63°; C11-N12-N13-C14 153°; hydrogen bond N12-H···N21 2.25 Å	1.05
5	C1-O2-C3-C4 70°; O2-C3-C4-C5 55°; C3-C4-C6-C7 -72°; C10-C11-N12-N13 -141°; C11-N12-N13-C14 -177°; hydrogen bond N13-H···N21 2.23 Å; hydrogen bond N24-H···N23 2.14 Å	1.81

COC[C@@H](C)[C@@H]1C[C@H]2C[C@H]2[C@H](NNCn2cnnn2)[C@H](NCN)N1

conformer	shape	relative energy (kcal/mol)
1	C1-O2-C3-C4 180°; O2-C3-C4-C5 59°; C3-C4-C6-C7 61°; C10-C11-N12-N13 180°; C11-N12-N13-C14 -167°	0.00
2	C1-O2-C3-C4 180°; O2-C3-C4-C5 65°; C3-C4-C6-C7 -162°; C10-C11-N12-N13 174°; C11-N12-N13-C14 -85°; hydrogen bond N13-H···N21 2.03 Å; hydrogen bond N24-H···N23 2.18 Å	0.44
3	C1-O2-C3-C4 -178°; O2-C3-C4-C5 178°; C3-C4-C6-C7 -159°; C10-C11-N12-N13 54°; C11-N12-N13-C14 159°; hydrogen bond N24-H···O2 2.04 Å	2.32
4	C1-O2-C3-C4 -170°; O2-C3-C4-C5 -45°; C3-C4-C6-C7 82°; C10-C11-N12-N13 45°; C11-N12-N13-C14 171°; hydrogen bond N12-H···N24 2.18 Å; hydrogen bond N24-H···O2 2.13 Å	2.84
5	C1-O2-C3-C4 75°; O2-C3-C4-C5 56°; C3-C4-C6-C7 69°; C10-C11-N12-N13 -58°; C11-N12-N13-C14 176°; hydrogen bond N13-H···N24 2.16 Å	3.60

COC[C@@H](C)C[Si@@](C)(CCN)c1cnsn1

conformer	shape	relative energy (kcal/mol)
1	C1-O2-C3-C4 179°; O2-C3-C4-C5 174°; C3-C4-C6-Si7 146°; C4-C6-Si7-C8 166°; C6-Si7-C9-C10 -40°	0.00
2	C1-O2-C3-C4 -177°; O2-C3-C4-C5 -57°; C3-C4-C6-Si7 -54°; C4-C6-Si7-C8 -171°; C6-Si7-C9-C10 -161°	0.57
3	C1-O2-C3-C4 179°; O2-C3-C4-C5 176°; C3-C4-C6-Si7 158°; C4-C6-Si7-C8 -176°; C6-Si7-C9-C10 -55°	1.24
4	C1-O2-C3-C4 -86°; O2-C3-C4-C5 166°; C3-C4-C6-Si7 57°; C4-C6-Si7-C8 48°; C6-Si7-C9-C10 51°	2.03
5	C1-O2-C3-C4 -180°; O2-C3-C4-C5 177°; C3-C4-C6-Si7 176°; C4-C6-Si7-C8 89°; C6-Si7-C9-C10 -179°	2.20